Calculated positions (Å), relaxed molecules. Atoms in the order of the SMILES, hydrogens last

25
C7H14O3S
C -2.24 0.86 2.64
C -1.21 0.05 1.87
C -0.93 0.65 0.50
C 0.09 -0.16 -0.31
C 1.51 0.01 0.21
C 2.39 -1.20 0.07
O 2.04 -2.25 -0.42
S -0.05 0.37 -2.02
C 0.96 -0.75 -2.94
O 0.52 1.68 -2.13
O -1.41 0.15 -2.43
H -3.18 0.90 2.09
H -1.90 1.88 2.79
H -2.43 0.42 3.62
H -0.28 -0.01 2.45
H -1.56 -0.98 1.74
H -0.58 1.68 0.60
H -1.87 0.70 -0.06
H -0.19 -1.21 -0.31
H 1.50 0.26 1.27
H 2.00 0.86 -0.27
H 3.42 -1.07 0.45
H 2.00 -0.61 -2.68
H 0.79 -0.48 -3.98
H 0.64 -1.77 -2.75

Bonds of each atom but hydrogen, with their lengths:
C1: C2 1.52, H12 1.09, H13 1.09, H14 1.09
C2: C1 1.52, C3 1.52, H15 1.10, H16 1.10
C3: C2 1.52, C4 1.53, H17 1.09, H18 1.10
C4: C3 1.53, C5 1.52, S8 1.80, H19 1.09
C5: C4 1.52, C6 1.50, H20 1.09, H21 1.09
C6: C5 1.50, O7 1.21, H22 1.11
O7: C6 1.21
S8: C4 1.80, C9 1.77, O10 1.43, O11 1.44
C9: S8 1.77, H23 1.08, H24 1.09, H25 1.09
O10: S8 1.43
O11: S8 1.44

Double bonds: C6=O7, S8=O10, S8=O11

C4 [C@H]: H19, C5, S8 anticlockwise seen from C3

SMILES: CCC[C@H](CC=O)S(C)(=O)=O

---

19
C8H7FO3
F 1.91 -0.57 -3.57
C 1.37 -0.44 -2.35
C 2.20 -0.22 -1.27
C 1.62 -0.10 -0.01
C 0.24 -0.18 0.15
C -0.38 0.00 1.50
C -1.36 1.20 1.63
O -2.63 0.59 1.80
O -2.27 -0.57 2.57
O -1.23 -1.13 1.75
C -0.57 -0.40 -0.97
C -0.01 -0.54 -2.23
H 3.26 -0.16 -1.41
H 2.25 0.06 0.85
H 0.39 0.06 2.27
H -1.10 1.81 2.50
H -1.41 1.80 0.73
H -1.64 -0.48 -0.84
H -0.61 -0.71 -3.10

Bonds of each atom but hydrogen, with their lengths:
F1: C2 1.34
C2: F1 1.34, C3 1.38, C12 1.39
C3: C2 1.38, C4 1.39, H13 1.07
C4: C3 1.39, C5 1.39, H14 1.08
C5: C4 1.39, C6 1.50, C11 1.40
C6: C5 1.50, C7 1.55, O10 1.44, H15 1.09
C7: C6 1.55, O8 1.42, H16 1.09, H17 1.08
O8: C7 1.42, O9 1.44
O9: O8 1.44, O10 1.44
O10: C6 1.44, O9 1.44
C11: C5 1.40, C12 1.39, H18 1.08
C12: C2 1.39, C11 1.39, H19 1.07

Aromatic bonds: C2:C3, C2:C12, C3:C4, C4:C5, C5:C11, C11:C12

SMILES: Fc1ccc([C@H]2COOO2)cc1

---

16
C3H5F3N2O2S
C 1.56 2.09 -0.57
O 0.22 1.76 -0.93
N -0.54 1.62 0.25
C -1.12 0.39 0.44
S -2.40 0.18 1.43
N -0.39 -0.60 -0.19
O -1.06 -1.83 -0.29
C -0.35 -2.79 0.38
F 0.85 -2.97 -0.17
F -0.16 -2.50 1.65
F -1.04 -3.90 0.27
H 2.10 2.16 -1.51
H 1.99 1.30 0.05
H 1.60 3.04 -0.05
H -1.20 2.38 0.35
H -0.05 -0.34 -1.11

Bonds of each atom but hydrogen, with their lengths:
C1: O2 1.43, H12 1.09, H13 1.09, H14 1.08
O2: C1 1.43, N3 1.41
N3: O2 1.41, C4 1.37, H15 1.01
C4: N3 1.37, S5 1.63, N6 1.38
S5: C4 1.63
N6: C4 1.38, O7 1.40, H16 1.01
O7: N6 1.40, C8 1.37
C8: O7 1.37, F9 1.33, F10 1.32, F11 1.31
F9: C8 1.33
F10: C8 1.32
F11: C8 1.31

Double bond: C4=S5

SMILES: CONC(=S)NOC(F)(F)F

---

17
C6H7NO2S
C 3.58 1.84 -3.10
C 2.80 1.11 -2.54
C 1.93 0.19 -1.90
N 0.84 0.62 -1.39
O 0.16 -0.48 -0.83
C -0.98 -0.11 -0.17
O -1.41 1.00 -0.10
C -1.58 -1.32 0.49
S -0.89 -1.52 2.15
C -1.63 -0.09 2.96
H 4.26 2.50 -3.59
H 2.20 -0.86 -1.86
H -2.66 -1.20 0.55
H -1.33 -2.23 -0.06
H -1.26 -0.10 3.98
H -2.71 -0.18 2.96
H -1.33 0.83 2.47

Bonds of each atom but hydrogen, with their lengths:
C1: C2 1.21, H11 1.07
C2: C1 1.21, C3 1.42
C3: C2 1.42, N4 1.28, H12 1.08
N4: C3 1.28, O5 1.41
O5: N4 1.41, C6 1.37
C6: O5 1.37, O7 1.19, C8 1.50
O7: C6 1.19
C8: C6 1.50, S9 1.81, H13 1.09, H14 1.09
S9: C8 1.81, C10 1.80
C10: S9 1.80, H15 1.09, H16 1.08, H17 1.08

Double bonds: C3=N4, C6=O7
Triple bond: C1#C2

C3=N4 E: C2 and O5 on opposite sides

SMILES: C#C/C=N/OC(=O)CSC

---

26
C7H16N2O
C -1.90 -0.75 2.33
C -1.03 -0.89 1.09
C -1.81 -1.57 -0.03
C -0.52 0.49 0.68
C 0.38 0.54 -0.56
C 1.73 -0.12 -0.30
N 2.47 -0.38 -1.54
C 0.47 1.99 -1.06
N 1.60 2.30 -1.74
O -0.41 2.80 -0.85
H -2.25 -1.72 2.68
H -1.37 -0.27 3.14
H -2.78 -0.15 2.10
H -0.18 -1.53 1.36
H -2.26 -2.50 0.33
H -2.61 -0.92 -0.38
H -1.18 -1.82 -0.88
H -1.37 1.14 0.50
H 0.03 0.93 1.52
H -0.12 0.00 -1.37
H 1.56 -1.04 0.28
H 2.34 0.54 0.32
H 3.37 -0.78 -1.33
H 1.97 -1.06 -2.10
H 1.64 3.21 -2.17
H 2.23 1.56 -2.02

Bonds of each atom but hydrogen, with their lengths:
C1: C2 1.52, H11 1.09, H12 1.08, H13 1.09
C2: C1 1.52, C3 1.52, C4 1.53, H14 1.10
C3: C2 1.52, H15 1.09, H16 1.09, H17 1.09
C4: C2 1.53, C5 1.53, H18 1.09, H19 1.10
C5: C4 1.53, C6 1.53, C8 1.54, H20 1.09
C6: C5 1.53, N7 1.47, H21 1.10, H22 1.09
N7: C6 1.47, H23 1.01, H24 1.01
C8: C5 1.54, N9 1.35, O10 1.21
N9: C8 1.35, H25 1.01, H26 1.01
O10: C8 1.21

Double bond: C8=O10

C5 [C@H]: H20, C6, C8 anticlockwise seen from C4

SMILES: CC(C)C[C@H](CN)C(N)=O

---

21
C8H10O3
C -2.00 2.40 -1.38
C -1.47 2.56 0.02
O -1.74 3.53 0.70
C -0.60 1.50 0.59
C -0.22 0.41 -0.08
C 0.70 -0.63 0.49
C 2.14 -0.24 0.13
O 2.91 -0.95 -0.46
C 0.40 -2.03 -0.03
C 0.96 -3.17 0.76
O -0.26 -2.19 -1.03
H -2.58 1.48 -1.47
H -1.18 2.34 -2.09
H -2.63 3.25 -1.61
H -0.27 1.69 1.61
H -0.55 0.22 -1.09
H 0.65 -0.61 1.58
H 2.42 0.78 0.46
H 0.72 -4.12 0.28
H 2.05 -3.06 0.84
H 0.56 -3.16 1.78

Bonds of each atom but hydrogen, with their lengths:
C1: C2 1.51, H12 1.09, H13 1.09, H14 1.08
C2: C1 1.51, O3 1.21, C4 1.49
O3: C2 1.21
C4: C2 1.49, C5 1.33, H15 1.09
C5: C4 1.33, C6 1.50, H16 1.08
C6: C5 1.50, C7 1.53, C9 1.52, H17 1.09
C7: C6 1.53, O8 1.20, H18 1.11
O8: C7 1.20
C9: C6 1.52, C10 1.50, O11 1.21
C10: C9 1.50, H19 1.09, H20 1.10, H21 1.10
O11: C9 1.21

Double bonds: C2=O3, C4=C5, C7=O8, C9=O11

C6 [C@H]: H17, C7, C9 anticlockwise seen from C5
C4=C5 E: C2 and C6 on opposite sides

SMILES: CC(=O)/C=C/[C@H](C=O)C(C)=O

---

23
C8H13PS
C -2.74 -0.23 -2.33
C -1.82 -1.39 -1.94
C -0.56 -0.93 -1.27
C 0.72 -1.06 -1.71
C 1.68 -0.49 -0.83
C 1.12 0.08 0.29
P 2.05 0.86 1.63
C 1.03 2.36 1.92
C 1.49 -0.15 3.06
S -0.60 -0.10 0.24
H -2.22 0.45 -3.00
H -3.63 -0.60 -2.84
H -3.05 0.33 -1.46
H -2.36 -2.07 -1.29
H -1.53 -1.95 -2.83
H 0.97 -1.55 -2.64
H 2.75 -0.49 -1.01
H -0.02 2.12 2.09
H 1.42 2.88 2.80
H 1.11 3.03 1.07
H 0.41 -0.20 3.12
H 1.89 0.29 3.97
H 1.89 -1.16 2.96

Bonds of each atom but hydrogen, with their lengths:
C1: C2 1.53, H11 1.09, H12 1.09, H13 1.08
C2: C1 1.53, C3 1.50, H14 1.08, H15 1.09
C3: C2 1.50, C4 1.36, S10 1.72
C4: C3 1.36, C5 1.42, H16 1.08
C5: C4 1.42, C6 1.38, H17 1.09
C6: C5 1.38, P7 1.81, S10 1.73
P7: C6 1.81, C8 1.84, C9 1.84
C8: P7 1.84, H18 1.09, H19 1.09, H20 1.09
C9: P7 1.84, H21 1.08, H22 1.09, H23 1.09
S10: C3 1.72, C6 1.73

Aromatic bonds: C3:C4, C3:S10, C4:C5, C5:C6, C6:S10

SMILES: CCc1ccc(P(C)C)s1

---

24
C7H15FO
C -0.68 -2.12 -1.08
C 0.25 -0.98 -1.47
C 1.45 -1.52 -2.24
C 0.74 -0.20 -0.25
C -0.34 0.50 0.54
F -1.04 1.35 -0.34
C 0.19 1.33 1.69
C -0.89 2.08 2.44
O -1.38 3.21 1.73
H -0.98 -2.69 -1.96
H -0.18 -2.82 -0.40
H -1.58 -1.77 -0.59
H -0.29 -0.29 -2.11
H 2.02 -2.22 -1.63
H 2.12 -0.71 -2.54
H 1.13 -2.05 -3.14
H 1.47 0.55 -0.56
H 1.26 -0.89 0.43
H -1.08 -0.21 0.90
H 0.69 0.64 2.38
H 0.93 2.03 1.32
H -1.71 1.40 2.69
H -0.49 2.47 3.37
H -1.61 2.91 0.85

Bonds of each atom but hydrogen, with their lengths:
C1: C2 1.52, H10 1.09, H11 1.10, H12 1.08
C2: C1 1.52, C3 1.52, C4 1.53, H13 1.09
C3: C2 1.52, H14 1.09, H15 1.09, H16 1.09
C4: C2 1.53, C5 1.51, H17 1.09, H18 1.10
C5: C4 1.51, F6 1.41, C7 1.51, H19 1.09
F6: C5 1.41
C7: C5 1.51, C8 1.51, H20 1.10, H21 1.08
C8: C7 1.51, O9 1.42, H22 1.09, H23 1.08
O9: C8 1.42, H24 0.96

C5 [C@H]: H19, F6, C7 anticlockwise seen from C4

SMILES: CC(C)C[C@H](F)CCO